Geometry, calculated (gas phase, Å, at the energy minimum):

O=C(CC(=O)c1nnc(C(F)(F)S)[nH]1)N[C@H]1C[C@@H]2CCN[C@@H]21, C12H15F2N5O2S:

Rotational constants (GHz): 0.387, 0.139, 0.114

37
C12H15F2N5O2S
O -0.031 2.969 -1.019
C 0.241 1.873 -1.477
C 1.534 1.642 -2.268
C 2.619 1.082 -1.390
O 3.534 1.732 -0.935
C 2.560 -0.365 -1.069
N 1.667 -1.241 -1.470
N 2.007 -2.451 -0.924
C 3.095 -2.258 -0.220
C 3.876 -3.311 0.503
F 4.434 -2.750 1.608
F 4.926 -3.670 -0.281
S 2.901 -4.730 1.006
N 3.484 -0.965 -0.279
N -0.551 0.792 -1.333
C -1.731 0.884 -0.508
C -2.438 -0.453 -0.225
C -2.356 -0.181 1.298
C -3.620 0.375 1.958
C -3.599 1.863 1.606
N -2.171 2.178 1.668
C -1.491 1.080 1.020
H 1.349 0.950 -3.090
H 1.866 2.606 -2.638
H 2.026 -4.575 0.002
H 4.267 -0.514 0.168
H -0.195 -0.112 -1.608
H -2.383 1.659 -0.910
H -1.842 -1.313 -0.531
H -3.439 -0.554 -0.641
H -1.901 -0.977 1.880
H -3.544 0.262 3.038
H -4.527 -0.125 1.621
H -4.031 2.019 0.609
H -4.158 2.474 2.312
H -1.941 3.061 1.230
H -0.436 1.041 1.288

O=C(CC(=O)c1nnon1)O[C@H]1CCSCS1, C8H9N3O4S2:

Rotational constants (GHz): 0.657, 0.227, 0.195

26
C8H9N3O4S2
O -1.485 -1.028 1.929
C -0.411 -1.223 1.438
C 0.700 -2.010 2.096
C 2.073 -1.739 1.530
O 2.766 -2.585 1.024
C 2.576 -0.340 1.651
N 3.776 0.107 1.130
N 3.878 1.318 1.406
O 2.720 1.697 2.132
N 1.936 0.615 2.256
O -0.026 -0.795 0.216
C -0.984 -0.045 -0.536
C -0.249 1.089 -1.215
C -1.199 2.036 -1.939
S -2.050 1.296 -3.348
C -2.868 -0.045 -2.474
S -1.748 -1.222 -1.686
H 0.492 -3.071 1.964
H 0.673 -1.778 3.160
H -1.750 0.328 0.144
H 0.488 0.682 -1.908
H 0.276 1.650 -0.437
H -0.646 2.880 -2.348
H -1.941 2.435 -1.244
H -3.437 -0.608 -3.210
H -3.561 0.355 -1.733

O=C(C[C@H](CC1CCCCC1)c1nccnn1)[C@H]1CCCNCC1, C19H30N4O:

Rotational constants (GHz): 0.385, 0.118, 0.104

54
C19H30N4O
O -1.543 0.766 -1.676
C -0.843 -0.219 -1.567
C 0.274 -0.284 -0.547
C 0.208 0.824 0.495
C 1.346 0.652 1.512
C 1.453 1.744 2.580
C 1.689 3.142 2.000
C 3.076 3.286 1.380
C 4.162 2.954 2.399
C 3.961 1.559 2.984
C 2.564 1.411 3.583
C -1.126 0.836 1.188
N -1.639 2.027 1.541
C -2.812 1.969 2.144
C -3.436 0.746 2.385
N -2.866 -0.400 2.041
N -1.683 -0.351 1.431
C -1.060 -1.461 -2.404
C -1.956 -2.406 -1.577
C -1.758 -3.893 -1.866
C -1.543 -4.255 -3.340
N -2.319 -3.521 -4.329
C -1.729 -2.260 -4.754
C -1.690 -1.111 -3.749
H 1.217 -0.212 -1.099
H 0.266 -1.267 -0.075
H 0.300 1.787 -0.005
H 1.212 -0.313 2.011
H 2.280 0.582 0.951
H 0.506 1.766 3.127
H 0.910 3.393 1.280
H 1.597 3.867 2.815
H 3.210 4.301 1.002
H 3.173 2.620 0.517
H 4.123 3.688 3.209
H 5.151 3.036 1.944
H 4.112 0.813 2.199
H 4.712 1.358 3.749
H 2.477 2.092 4.435
H 2.422 0.400 3.971
H -3.268 2.903 2.447
H -4.400 0.676 2.867
H -0.082 -1.936 -2.550
H -2.990 -2.116 -1.774
H -1.803 -2.237 -0.509
H -2.627 -4.432 -1.482
H -0.899 -4.264 -1.302
H -1.737 -5.323 -3.461
H -0.494 -4.108 -3.604
H -3.277 -3.397 -4.032
H -2.265 -1.922 -5.642
H -0.710 -2.488 -5.078
H -2.701 -0.743 -3.561
H -1.146 -0.279 -4.203